Reaction enthalpies from bond strengths, calculated (isolated molecules, 298.15 K, bond dissociation enthalpies in kJ/mol, from a machine-learned potential, ±2 kJ/mol):

CC(C)(C)N(CC#N)C(=O)O + Br (hydrogen bromide) -> CC(C)(C)Br + N#CCNC(=O)O
Broken: C-N in CC(C)(C)N(CC#N)C(=O)O 372.8, Br-H in Br (hydrogen bromide) 364.7
Formed: C-Br in CC(C)(C)Br 297.3, N-H in N#CCNC(=O)O 461.0
ΔH = 737.5 - 758.3 = -20.8 kJ/mol

Cc1cc(-c2ccc(C#N)cc2)n[nH]1 + CCl (chloromethane) -> CC#N (acetonitrile) + Cc1cc(-c2ccc(Cl)cc2)n[nH]1
Broken: C-C in Cc1cc(-c2ccc(C#N)cc2)n[nH]1 564.0, C-Cl in CCl (chloromethane) 349.7
Formed: C-C in CC#N (acetonitrile) 511.7, C-Cl in Cc1cc(-c2ccc(Cl)cc2)n[nH]1 407.5
ΔH = 913.7 - 919.2 = -5.5 kJ/mol

CC(=O)Nc1ccnc(N)n1 + OO (hydrogen peroxide) -> NO (hydroxylamine) + CC(=O)Nc1ccnc(O)n1
Broken: N-C in CC(=O)Nc1ccnc(N)n1 464.6, O-O in OO (hydrogen peroxide) 209.5
Formed: N-O in NO (hydroxylamine) 265.9, C-O in CC(=O)Nc1ccnc(O)n1 495.4
ΔH = 674.1 - 761.3 = -87.2 kJ/mol

CC(=O)OCN=CCC#N + [H][H] (hydrogen) -> CC#N (acetonitrile) + C=NCOC(C)=O
Broken: C-C in CC(=O)OCN=CCC#N 348.3, H-H in [H][H] (hydrogen) 435.4
Formed: C-H in CC#N (acetonitrile) 403.1, C-H in C=NCOC(C)=O 412.9
ΔH = 783.7 - 816.0 = -32.3 kJ/mol

C=Cc1cc2ccc(SC)cc2o1 + O (water) -> CSc1ccc2cc(O)oc2c1 + C=C (ethylene)
Broken: C-C in C=Cc1cc2ccc(SC)cc2o1 530.4, O-H in O (water) 496.4
Formed: C-O in CSc1ccc2cc(O)oc2c1 497.8, C-H in C=C (ethylene) 462.1
ΔH = 1026.8 - 959.9 = 66.9 kJ/mol